Enthalpies of homolysis, computed (isolated molecules, 298.15 K, some bonds left out, ±2 kJ/mol):

**NC(S)CCc1ccccc1**

bond: radicals formed | enthalpy of homolysis (kJ/mol)
C-S: N[CH]CCc1ccccc1 + [SH] | 292
C-C: [CH2]C(N)S + [CH2]c1ccccc1 | 326
C-C: N[CH]S + [CH2]Cc1ccccc1 | 343
C-N: [NH2] + S[CH]CCc1ccccc1 | 345
S-H: NC([S])CCc1ccccc1 + [H] | 362
C-H: NC(S)C[CH]c1ccccc1 + [H] | 370
C-H: N[C](S)CCc1ccccc1 + [H] | 375
C-H: NC(S)[CH]Cc1ccccc1 + [H] | 413
N-H: [NH]C(S)CCc1ccccc1 + [H] | 417
C-C: [CH2]CC(N)S + [c]1ccccc1 | 433
C-H: NC(S)CCc1[c]cccc1 + [H] | 470
C-H: NC(S)CCc1c[c]ccc1 + [H] | 470
C-H: NC(S)CCc1cc[c]cc1 + [H] | 472

**C=CC(OC(=O)CC=O)C(=O)OC**

C-O: C=C[CH]C(=O)OC + [O]C(=O)CC=O | 295
C-C: C=C[CH]OC(=O)CC=O + CO[C]=O | 317
C-C: [CH2]C(=O)OC(C=C)C(=O)OC + [CH]=O | 326
C-H: C=C[C](OC(=O)CC=O)C(=O)OC + [H] | 341
C-C: C=CC(O[C]=O)C(=O)OC + [CH2]C=O | 361
C-H: C=CC(OC(=O)C[C]=O)C(=O)OC + [H] | 376
C-O: C=CC(OC(=O)CC=O)C([O])=O + [CH3] | 378
C-H: C=CC(OC(=O)[CH]C=O)C(=O)OC + [H] | 381
C-C: [CH]=C + COC(=O)[CH]OC(=O)CC=O | 396
C-H: [CH2]OC(=O)C(C=C)OC(=O)CC=O + [H] | 419
C-O: C=CC([C]=O)OC(=O)CC=O + C[O] | 423
C-O: C=CC([O])C(=O)OC + O=[C]CC=O | 430
C-H: C=[C]C(OC(=O)CC=O)C(=O)OC + [H] | 465
C-H: [CH]=CC(OC(=O)CC=O)C(=O)OC + [H] | 468

**CC(=O)C(N)C(=O)NCS(C)(=O)=O**

C-S: [CH2]NC(=O)C(N)C(C)=O + C[S](=O)=O | 271
C-C: C[C]=O + CS(=O)(=O)CNC(=O)[CH]N | 298
C-S: CC(=O)C(N)C(=O)NC[S](=O)=O + [CH3] | 301
C-H: CC(=O)[C](N)C(=O)NCS(C)(=O)=O + [H] | 327
C-N: CC(=O)[CH]C(=O)NCS(C)(=O)=O + [NH2] | 335
C-C: [CH3] + CS(=O)(=O)CNC(=O)C(N)[C]=O | 371
C-H: CC(=O)C(N)C(=O)N[CH]S(C)(=O)=O + [H] | 391
C-H: [CH2]C(=O)C(N)C(=O)NCS(C)(=O)=O + [H] | 400
C-N: CC(=O)C(N)C([NH])=O + [CH2]S(C)(=O)=O | 427
N-H: CC(=O)C([NH])C(=O)NCS(C)(=O)=O + [H] | 431
C-N: CC(=O)C(N)[C]=O + CS(=O)(=O)C[NH] | 431
C-H: [CH2]S(=O)(=O)CNC(=O)C(N)C(C)=O + [H] | 436
N-H: CC(=O)C(N)C(=O)[N]CS(C)(=O)=O + [H] | 470

**ClC1CCOC(Cl)CC1**

C-Cl: ClC1CC[CH]OCC1 + [Cl] | 349
C-Cl: [Cl] + ClC1CC[CH]CCO1 | 354
C-H: Cl[C]1CCC(Cl)CCO1 + [H] | 401
C-H: Cl[C]1CCOC(Cl)CC1 + [H] | 402
C-H: ClC1C[CH]OC(Cl)CC1 + [H] | 405
C-H: ClC1C[CH]C(Cl)OCC1 + [H] | 410
C-H: ClC1[CH]CC(Cl)OCC1 + [H] | 411
C-H: ClC1[CH]COC(Cl)CC1 + [H] | 414

**Cc1cc(C2CC2)c(S(C)(=O)=O)o1**

C-S: Cc1cc(C2CC2)c([S](=O)=O)o1 + [CH3] | 303
C-H: [CH2]c1cc(C2CC2)c(S(C)(=O)=O)o1 + [H] | 367
C-S: Cc1cc(C2CC2)[c]o1 + C[S](=O)=O | 372
C-H: Cc1cc([C]2CC2)c(S(C)(=O)=O)o1 + [H] | 416
C-H: [CH2]S(=O)(=O)c1oc(C)cc1C1CC1 + [H] | 434
C-H: Cc1cc(C2[CH]C2)c(S(C)(=O)=O)o1 + [H] | 455
C-C: [CH3] + CS(=O)(=O)c1o[c]cc1C1CC1 | 476
C-H: Cc1[c]c(C2CC2)c(S(C)(=O)=O)o1 + [H] | 501
C-C: Cc1c[c]c(S(C)(=O)=O)o1 + [CH]1CC1 | 512

**Clc1snc2c1CCC2CNc1cccc2ncccc12**

C-C: Clc1snc2c1CC[CH]2 + [CH2]Nc1cccc2ncccc12 | 302
C-N: [CH2]C1CCc2c1nsc2Cl + [NH]c1cccc2ncccc12 | 303
N-H: Clc1snc2c1CCC2C[N]c1cccc2ncccc12 + [H] | 355
C-H: Clc1snc2c1CC[C]2CNc1cccc2ncccc12 + [H] | 361
C-H: Clc1snc2c1[CH]CC2CNc1cccc2ncccc12 + [H] | 368
C-H: Clc1snc2c1CCC2[CH]Nc1cccc2ncccc12 + [H] | 379
C-Cl: [Cl] + [c]1snc2c1CCC2CNc1cccc2ncccc12 | 407
C-H: Clc1snc2c1C[CH]C2CNc1cccc2ncccc12 + [H] | 409
C-N: [NH]CC1CCc2c1nsc2Cl + [c]1cccc2ncccc12 | 428
C-H: Clc1snc2c1CCC2CNc1cccc2n[c]ccc12 + [H] | 443
C-H: Clc1snc2c1CCC2CNc1cccc2ncc[c]c12 + [H] | 465
C-H: Clc1snc2c1CCC2CNc1c[c]cc2ncccc12 + [H] | 470
C-H: Clc1snc2c1CCC2CNc1[c]ccc2ncccc12 + [H] | 471
C-H: Clc1snc2c1CCC2CNc1cccc2nc[c]cc12 + [H] | 474
C-H: Clc1snc2c1CCC2CNc1cc[c]c2ncccc12 + [H] | 484